## Isomers (calculated, gas phase, 298.15 K)

### C13H13NO (±0.011 eV)

isomer: relative enthalpy (eV)
- C#CCc1cccc(/C=C\NC(C)=O)c1: 0.000
- C#CCc1cccc(/C=C/NC(C)=O)c1: 0.042

### C10H13F3N4O2S (±0.04 eV)

- C[C@H]1Nc2nnccc2N1C[C@@H](C(F)(F)F)S(C)(=O)=O: 0.000
- CCO[C@]1(/C=N/c2nnc(C(F)(F)F)[nH]2)COCSC1: 0.379